Geometry of O=[N+]([O-])c1ccc(CC(O)(O)S)cc1, C8H9NO4S, calculated (gas phase, Å, at the energy minimum)

23
O=[N+]([O-])c1ccc(CC(O)(O)S)cc1 C8H9NO4S
C -1.871 1.675 -0.026
H -3.118 2.881 1.545
H -1.250 0.750 -1.590
H -2.376 -0.140 0.962
H -1.389 -1.785 -0.459
C 2.122 -0.384 0.356
C 1.966 -1.554 -0.372
S -3.500 2.414 0.352
O 4.251 -1.765 -0.587
O -2.046 1.234 -1.341
H 1.084 1.205 1.344
C 0.721 -2.075 -0.678
C -0.406 -1.391 -0.236
H 3.113 -0.017 0.570
C -0.288 -0.210 0.498
H -1.385 0.958 1.925
O -0.840 2.610 0.070
O 3.001 -3.308 -1.453
C -1.523 0.533 0.932
H -1.065 3.339 -0.517
H 0.647 -2.991 -1.242
N 3.164 -2.264 -0.839
C 0.986 0.285 0.787

Rotational constants (GHz): 2.002, 0.252, 0.240